Computed enthalpies of isomers (isolated molecules, 298.15 K)

C11H14OS (±1 kJ/mol):

| isomer | ΔH relative to the lowest isomer listed (kJ/mol) |
| --- | --- |
| CSc1cccc(/C=C/CCO)c1 | 0.0 |
| CSc1cccc(/C=C\CCO)c1 | 8.2 |

C3H8O3S (±1.4 kJ/mol):

| isomer | ΔH relative to the lowest isomer listed (kJ/mol) |
| --- | --- |
| C[S@@](=O)CC(O)O | 0.0 |
| C[S@@](=O)CCOO | 271.0 |

C9H14O4 (±1 kJ/mol):

| isomer | ΔH relative to the lowest isomer listed (kJ/mol) |
| --- | --- |
| C=CO[C@@H](/C=C/COC)C(=O)OC | 0.0 |
| C=CO[C@@H](/C=C\COC)C(=O)OC | 1.0 |

C12H13F3NOP (±1.2 kJ/mol):

| isomer | ΔH relative to the lowest isomer listed (kJ/mol) |
| --- | --- |
| CP(C)/C=N/C(=O)Cc1ccc(C(F)(F)F)cc1 | 0.0 |
| CP(C)/C=N\C(=O)Cc1ccc(C(F)(F)F)cc1 | 5.5 |

C3H6N2OS (±1.4 kJ/mol):

| isomer | ΔH relative to the lowest isomer listed (kJ/mol) |
| --- | --- |
| CC(=O)NC(N)=S | 0.0 |
| N[C@@H]1C(=O)N[C@@H]1S | 134.1 |

C13H18N2O3 (±3 kJ/mol):

| isomer | ΔH relative to the lowest isomer listed (kJ/mol) |
| --- | --- |
| Cc1cc(C(=O)O)c(C(N)=O)cc1NCC(C)C | 0.0 |
| O=C(OCNC(=O)C1CCCCC1)c1ccc[nH]1 | 49.4 |
| C[C@@H]1CCc2nc(CCO)c(C(N)=O)cc2OC1 | 101.7 |
| COc1ccc(CNC(=O)[C@@H](N)CC(C)=O)cc1 | 122.4 |
| NCc1cccc([C@@H](C[C@@H]2CCOC2)C(=O)O)n1 | 125.1 |
| C[C@@H]1CCN[C@H](C(=O)Oc2cccnc2)[C@@H]1CO | 157.7 |
| COc1cccc(C)c1O[C@@H]1CCN[C@H]1C(N)=O | 164.0 |
| N#C[C@@]12[C@H](C(=O)O)[C@@H]1CCN2[C@@H](O)C1CCCC1 | 221.2 |
| CC(C)(C)CN(C=O)Cc1ccc([N+](=O)[O-])cc1 | 358.1 |
| CC(C)(C)CC(=N)OCc1ccc([N+](=O)[O-])cc1 | 389.0 |
| CC(=O)[C@@H]1CCN(C)[C@@H](C#C[C@@H]2C[C@H]2[N+](=O)[O-])C1 | 649.0 |
| C#C[C@@H]1CCNC[C@@H](CC(=O)[C@@H]2C[C@H]2[N+](=O)[O-])C1 | 664.4 |

C7H11NO3S (±0.9 kJ/mol):

| isomer | ΔH relative to the lowest isomer listed (kJ/mol) |
| --- | --- |
| C=C(C)/C=N/OC(=O)C[S@@](C)=O | 0.0 |
| C=C(C)/C=N\OC(=O)C[S@@](C)=O | 12.3 |

C18H19N3O3 (±1.4 kJ/mol):

| isomer | ΔH relative to the lowest isomer listed (kJ/mol) |
| --- | --- |
| NC(=O)[C@@]12CCOC[C@]1(/N=C/c1ccnc3c(O)cccc13)CC2 | 0.0 |
| NC(=O)[C@@]12CCOC[C@]1(/N=C\c1ccnc3c(O)cccc13)CC2 | 18.8 |
| NC(=O)[C@@]12CCOC[C@@]1(/N=C/c1ccnc3c(O)cccc13)CC2 | 68.9 |
| NC(=O)[C@@]12CCOC[C@@]1(/N=C\c1ccnc3c(O)cccc13)CC2 | 90.5 |